# Enthalpies of isomers of C7H8N2O2 (calculated, isolated molecules, 298.15 K, ±2 kJ/mol)

| isomer | relative enthalpy (kJ/mol) |
| --- | --- |
| CCc1nccc(C(=O)O)n1 | 0 |
| COC(=O)c1ccnc(C)n1 | 53 |
| COC(=O)c1nccc(C)n1 | 68 |
| COc1ccnc(C(C)=O)n1 | 91 |
| CC(=O)c1nccc(CO)n1 | 93 |
| CC(=O)c1ncc(CO)cn1 | 115 |